Bonds broken and formed, calculated (gas phase, 298.15 K, bond dissociation enthalpies in kJ/mol, machine-learned potential, ±2 kJ/mol)

CCC(C)CCS(C)(=O)=O + chloromethane, CCl -> CC(C)CCS(C)(=O)=O + chloroethane, CCCl
Broken: C-C in CCC(C)CCS(C)(=O)=O 364, C-Cl in chloromethane, CCl 350
Formed: C-C in CC(C)CCS(C)(=O)=O 371, C-Cl in chloroethane, CCCl 354
ΔH = 714 - 725 = -11 kJ/mol

CCC(C)OOC + methane, C -> CCC(C)C + methyl hydroperoxide, COO
Broken: C-O in CCC(C)OOC 294, C-H in methane, C 438
Formed: C-C in CCC(C)C 368, O-H in methyl hydroperoxide, COO 357
ΔH = 732 - 725 = 7 kJ/mol